Computed positions (Å), relaxed positions (Å), forces (meV/Å, ±9) and work on the way back, half of force times distance (meV), distorted molecules. Atoms in the order of the SMILES, hydrogens last

C=C[C@H](N/C=C/C(F)(F)F)C1CCC1

atom x y z x0 y0 z0 Fx Fy Fz work
C1 1.214 -1.486 1.674 1.355 -1.460 1.745 3138 7607 3683 451
C2 0.944 -0.098 1.173 1.022 -0.221 1.393 19889 -8924 21263 3663
C3 0.115 0.175 0.419 0.014 0.105 0.327 -19998 3515 -19004 1761
N4 0.430 1.104 -0.618 0.493 1.150 -0.560 1059 331 -68 39
C5 1.312 0.799 -1.580 1.401 0.894 -1.551 2249 -505 265 80
C6 2.172 -0.291 -1.563 2.129 -0.223 -1.690 255 5429 -6008 561
C7 3.090 -0.523 -2.809 3.108 -0.365 -2.788 728 3639 3696 333
F8 4.376 -0.809 -2.439 4.360 -0.555 -2.330 -358 467 137 70
F9 2.748 -1.480 -3.534 2.842 -1.432 -3.566 -1557 -3069 -2557 -106
F10 3.150 0.610 -3.579 3.151 0.702 -3.599 14 -669 385 -35
C11 -1.342 0.564 0.913 -1.285 0.571 0.960 -762 -109 -1170 -50
C12 -2.206 -0.501 1.532 -2.118 -0.458 1.752 1033 4903 7581 985
C13 -3.515 0.296 1.150 -3.390 0.184 1.156 2017 -480 971 156
C14 -2.713 0.782 -0.023 -2.513 0.790 0.040 4182 3299 -1237 392
H15 1.114 -2.330 1.191 0.945 -2.319 1.228 -1555 -3941 -3056 53
H16 2.006 -1.752 2.615 2.049 -1.650 2.551 -2330 1511 -2509 107
H17 1.581 0.775 1.946 1.448 0.633 1.908 -2150 -2375 -2555 360
H18 -0.196 -0.764 -0.347 -0.193 -0.805 -0.254 681 1085 2100 76
H19 -0.083 1.890 -0.877 -0.169 1.876 -0.766 -1431 1100 490 81
H20 1.368 1.694 -2.201 1.527 1.703 -2.257 640 -882 -735 67
H21 2.054 -1.041 -0.968 2.075 -1.056 -1.008 -469 -4300 3587 -44
H22 -1.246 1.489 1.465 -1.097 1.460 1.567 -67 -8 769 34
H23 -1.807 -0.582 2.868 -2.005 -0.477 2.832 -1664 113 -3452 233
H24 -2.078 -1.453 1.302 -1.958 -1.462 1.360 294 -4069 -1956 -21
H25 -3.796 1.068 1.941 -3.787 0.957 1.812 276 -1110 -1440 156
H26 -4.233 -0.379 0.832 -4.199 -0.478 0.858 -2087 -809 31 5
H27 -2.723 1.876 -0.354 -2.738 1.802 -0.292 -628 -1400 348 67
H28 -2.416 0.196 -0.913 -2.461 0.132 -0.828 -1398 -348 441 61

Sum of the work: 9537 meV. Energy above the relaxed shape: 9058 meV

C[S@](=O)c1ccc(-c2cccs2)[nH]1

atom x y z x0 y0 z0 Fx Fy Fz work
C1 -1.809 1.138 -3.411 -1.718 1.065 -3.350 5819 -5278 2816 543
S2 -2.435 1.178 -1.767 -2.546 1.185 -1.758 -3193 -3069 -1144 161
O3 -2.068 2.413 -1.181 -2.083 2.464 -1.155 1798 4010 2125 116
C4 -1.535 -0.063 -0.938 -1.608 -0.051 -0.919 -3362 -2427 -2286 86
C5 -1.785 -1.419 -0.852 -1.662 -1.425 -0.855 6464 1050 3240 390
C6 -0.510 -1.874 0.007 -0.621 -1.825 0.020 -6551 11441 -3848 619
C7 -0.015 -0.667 0.478 0.020 -0.683 0.468 5235 -6573 4429 122
C8 1.095 -0.434 1.464 1.121 -0.514 1.393 -1262 -1254 -1470 86
C9 1.620 0.748 1.986 1.588 0.642 1.965 -3703 -3385 -2610 266
C10 2.592 0.332 2.811 2.692 0.424 2.831 4441 7569 3534 606
C11 3.016 -0.885 2.834 3.043 -0.893 2.906 3114 -4557 2236 141
S12 1.943 -1.893 1.999 2.042 -1.871 1.918 -659 897 -998 18
N13 -0.592 0.225 -0.122 -0.592 0.386 -0.123 -752 14825 -1767 1194
H14 -1.885 -0.016 -3.626 -1.887 0.070 -3.759 -404 2349 -460 132
H15 -2.204 1.857 -4.008 -2.157 1.822 -3.994 -1166 1706 -1837 -70
H16 -0.571 1.181 -3.219 -0.658 1.251 -3.197 -3109 523 -969 143
H17 -2.369 -1.994 -1.413 -2.362 -2.061 -1.368 -2358 -2238 -2037 21
H18 -0.334 -2.733 0.170 -0.377 -2.833 0.309 2569 -11058 2554 675
H19 1.083 1.617 1.733 1.152 1.614 1.788 259 1350 347 16
H20 3.186 1.189 3.339 3.197 1.206 3.376 -855 -1841 -652 -32
H21 3.938 -1.288 3.432 3.832 -1.341 3.484 -2168 791 -1284 61
H22 -0.487 1.514 -0.063 -0.415 1.369 0.016 -157 -4829 77 347

Sum of the work: 5641 meV. Energy above the relaxed shape: 5810 meV